Geometry and vibrations (calculated, isolated molecules, Å, at the energy minimum)

CP(C)[C@@H]1C[C@@H]1C#N, C6H10NP

Harmonic vibrations (cm^-1): 43, 97, 141, 193, 205, 211, 223, 257, 326, 350, 534, 573, 667, 697, 730, 777, 827, 857, 883, 905, 933, 968, 984, 1036, 1086, 1123, 1147, 1210, 1310, 1317, 1333, 1388, 1466, 1469, 1477, 1481, 1490, 2291, 3025, 3028, 3114, 3116, 3128, 3129, 3130, 3150, 3193, 3246
Zero-point energy: 384.4 kJ/mol
Entropy at 298.15 K (vibrations below 60 cm^-1 counted as 60): 402.6 J/(mol K)
Rotational constants (GHz): 2.702, 1.252, 0.998

18
C6H10NP
C -0.705 -1.157 1.888
H 0.096 -1.889 1.779
C -0.017 1.867 -1.835
H 0.383 2.369 0.809
N -0.859 2.291 -2.506
H -2.009 -2.114 -0.716
H 1.975 1.197 -1.569
C 1.051 1.334 -1.028
H 1.505 -0.449 0.165
H 2.145 1.879 0.815
P -0.982 -0.197 0.347
C 0.744 0.317 0.059
H -1.625 -1.679 2.153
C -1.075 -1.573 -0.862
H -0.459 -0.477 2.702
C 1.153 1.715 0.426
H -1.079 -1.164 -1.871
H -0.242 -2.270 -0.756

CP(C)[C@@H]1C[C@H]1C#N, C6H10NP

Harmonic vibrations (cm^-1): 54, 87, 132, 192, 199, 220, 227, 250, 312, 356, 505, 537, 684, 715, 732, 799, 829, 868, 893, 917, 945, 968, 977, 1056, 1085, 1114, 1145, 1220, 1274, 1319, 1333, 1398, 1466, 1469, 1478, 1480, 1490, 2291, 3028, 3030, 3116, 3118, 3130, 3130, 3138, 3150, 3184, 3248
Zero-point energy: 384.5 kJ/mol
Entropy at 298.15 K (vibrations below 60 cm^-1 counted as 60): 405.3 J/(mol K)
Rotational constants (GHz): 3.458, 0.940, 0.821

18
C6H10NP
H 2.330 1.832 -1.344
N -2.590 -2.829 1.210
P 0.710 0.999 0.256
H -2.521 -0.311 -1.196
H 2.190 -0.963 0.355
H -2.140 1.310 -0.439
C -0.565 -0.232 -0.150
H 0.724 1.716 -2.062
H 1.711 0.253 -1.863
C 1.439 1.209 -1.415
H 2.887 0.453 1.166
H 1.615 -0.473 1.962
H -1.677 0.206 1.733
C -2.193 -1.752 1.062
C -1.951 0.248 -0.471
C 1.969 -0.110 0.998
C -1.689 -0.421 0.854
H -0.249 -1.137 -0.657